**Tautomeric equilibria, calculated (isolated molecules, 298.15 K, machine-learned potential, ±2 kJ/mol)**

tautomer A	tautomer B	ΔH (A to B) (kJ/mol)	ΔG (A to B) (kJ/mol)	B at equilibrium (%)
CC(=O)OC1CCCC1C(=O)N=[N+]=[N-]	CC(=O)OC1CCCC1=C(O)N=[N+]=[N-]	48.9	50.7	<1
CC(=O)OC1CCCC1C(=O)N=[N+]=[N-]	C=C(O)OC1CCCC1C(=O)N=[N+]=[N-]	107.9	110.3	<1
CC(=O)OC1CCCC1C(=O)N=[N+]=[N-]	C=C(O)OC1CCCC1=C(O)N=[N+]=[N-]	182.1	183.3	<1
CC(=O)OC1CCCC1C(C)=O	C=C(O)C1CCCC1OC(C)=O	52.0	54.3	<1
CC(=O)OC1CCCC1C(C)=O	C=C(O)OC1CCCC1C(C)=O	108.3	110.2	<1
CC(=O)OC1CCCC1C(C)=O	C=C(O)OC1CCCC1=C(C)O	148.7	150.8	<1
CC(=O)OC1CCCC1C(C)=O	C=C(O)OC1CCCC1C(=C)O	163.1	165.8	<1